# Isomers, calculated (isolated molecules, 298.15 K, from a machine-learned potential, ±0.3 kcal/mol)

## C11H12O2S

{"isomer": "C=C(C)CC(=O)/C=C(/O)c1cccs1", "delta_h_relative_to_the_lowest_isomer_listed_kcal_per_mol": 14.3}
{"isomer": "C=C(C)CC(=O)/C=C(\\O)c1cccs1", "delta_h_relative_to_the_lowest_isomer_listed_kcal_per_mol": 0.0}

## C13H17BBrF2N3O4

{"isomer": "CCOB(O)[C@]1(C(=O)O)CC[C@H](/N=C/c2cc[nH]n2)[C@H]1C(F)(F)Br", "delta_h_relative_to_the_lowest_isomer_listed_kcal_per_mol": 8.8}
{"isomer": "CCOB(O)[C@]1(C(=O)O)CC[C@H](/N=C\\c2cc[nH]n2)[C@H]1C(F)(F)Br", "delta_h_relative_to_the_lowest_isomer_listed_kcal_per_mol": 7.6}
{"isomer": "CCOB(O)[C@]1(C(=O)O)CC[C@@H](/N=C/c2cc[nH]n2)[C@H]1C(F)(F)Br", "delta_h_relative_to_the_lowest_isomer_listed_kcal_per_mol": 7.2}
{"isomer": "CCOB(O)[C@]1(C(=O)O)CC[C@H](/N=C/c2cc[nH]n2)[C@@H]1C(F)(F)Br", "delta_h_relative_to_the_lowest_isomer_listed_kcal_per_mol": 0.0}

## C7H13NO3

{"isomer": "NC[C@H]1CCC[C@H]1C(=O)OO", "delta_h_relative_to_the_lowest_isomer_listed_kcal_per_mol": 1.0}
{"isomer": "NC[C@H]1CCC[C@@H]1C(=O)OO", "delta_h_relative_to_the_lowest_isomer_listed_kcal_per_mol": 0.0}

## C16H23N5O

{"isomer": "O/N=C/[C@H]1C[C@H](N[C@@]23CCCC[C@H]2CCN3)c2nccnc21", "delta_h_relative_to_the_lowest_isomer_listed_kcal_per_mol": 2.5}
{"isomer": "O/N=C/[C@H]1C[C@H](N[C@]23CCCC[C@@H]2CCN3)c2nccnc21", "delta_h_relative_to_the_lowest_isomer_listed_kcal_per_mol": 2.5}
{"isomer": "O/N=C/[C@H]1C[C@@H](N[C@@]23CCCC[C@@H]2CCN3)c2nccnc21", "delta_h_relative_to_the_lowest_isomer_listed_kcal_per_mol": 0.8}
{"isomer": "O/N=C/[C@H]1C[C@H](N[C@]23CCCC[C@H]2CCN3)c2nccnc21", "delta_h_relative_to_the_lowest_isomer_listed_kcal_per_mol": 0.0}

## C13H14

{"isomer": "C#CC[C@H]1C[C@H]1Cc1ccccc1", "delta_h_relative_to_the_lowest_isomer_listed_kcal_per_mol": 1.5}
{"isomer": "C#CC[C@H]1C[C@@H]1Cc1ccccc1", "delta_h_relative_to_the_lowest_isomer_listed_kcal_per_mol": 0.0}

## C7H12N6O3S

{"isomer": "CC(C)NN/C(=N\\O)OC(=O)c1nsnc1N", "delta_h_relative_to_the_lowest_isomer_listed_kcal_per_mol": 0.2}
{"isomer": "CC(C)NN/C(=N/O)OC(=O)c1nsnc1N", "delta_h_relative_to_the_lowest_isomer_listed_kcal_per_mol": 0.0}

## C10H13ClN4OS

{"isomer": "O[C@H](c1cccnn1)[C@@]1(Cl)NN[C@H]2SCC[C@@H]21", "delta_h_relative_to_the_lowest_isomer_listed_kcal_per_mol": 11.0}
{"isomer": "O[C@H](c1cccnn1)[C@@]1(Cl)NN[C@H]2SCC[C@H]21", "delta_h_relative_to_the_lowest_isomer_listed_kcal_per_mol": 1.3}
{"isomer": "O[C@H](c1cccnn1)[C@]1(Cl)NN[C@@H]2SCC[C@@H]21", "delta_h_relative_to_the_lowest_isomer_listed_kcal_per_mol": 0.8}
{"isomer": "O[C@H](c1cccnn1)[C@]1(Cl)NN[C@H]2SCC[C@H]21", "delta_h_relative_to_the_lowest_isomer_listed_kcal_per_mol": 0.0}

## C7H10O

{"isomer": "C=CC[C@H]1CCC1=O", "delta_h_relative_to_the_lowest_isomer_listed_kcal_per_mol": 24.4}
{"isomer": "C=C/C=C(/C=O)CC", "delta_h_relative_to_the_lowest_isomer_listed_kcal_per_mol": 16.8}
{"isomer": "C=C/C=C(\\C)C(C)=O", "delta_h_relative_to_the_lowest_isomer_listed_kcal_per_mol": 11.9}
{"isomer": "CC(C)c1ccoc1", "delta_h_relative_to_the_lowest_isomer_listed_kcal_per_mol": 6.1}
{"isomer": "C=C[C@H]1CCCC1=O", "delta_h_relative_to_the_lowest_isomer_listed_kcal_per_mol": 5.5}
{"isomer": "CCc1cocc1C", "delta_h_relative_to_the_lowest_isomer_listed_kcal_per_mol": 5.0}
{"isomer": "2-isopropylfuran, CC(C)c1ccco1", "delta_h_relative_to_the_lowest_isomer_listed_kcal_per_mol": 3.7}
{"isomer": "CCc1ccc(C)o1", "delta_h_relative_to_the_lowest_isomer_listed_kcal_per_mol": 0.0}